Vibrations of CC(C)c1ncc(C=O)cn1, C8H10N2O (calculated, isolated molecules, harmonic)

Frequencies (harmonic, cm-1): 19, 66, 128, 155, 218, 223, 237, 264, 311, 342, 402, 432, 498, 546, 637, 663, 750, 833, 859, 920, 939, 954, 981, 1006, 1028, 1059, 1085, 1136, 1189, 1209, 1246, 1255, 1316, 1358, 1375, 1398, 1403, 1416, 1442, 1475, 1495, 1499, 1509, 1526, 1597, 1638, 1759, 2937, 3039, 3040, 3082, 3117, 3119, 3124, 3130, 3152, 3188
Zero-point energy: 447 kJ/mol
Entropy at 298.15 K (vibrations below 60 cm^-1 counted as 60): 422.1 J/(mol K)
Rotational constants (GHz): 3.321, 0.572, 0.545